**Calculated isomers (gas phase, 298.15 K)**

C6H6F3NO4 (±0.2 kcal/mol):

isomer	ΔH relative to the lowest isomer listed (kcal/mol)
O=C(O)C[C@H]1NC(=O)[C@H]1OC(F)(F)F	0.0
O=C(O)C[C@H]1NC(=O)[C@@H]1OC(F)(F)F	1.2

C5H10OS (±0.3 kcal/mol):

isomer	ΔH relative to the lowest isomer listed (kcal/mol)
CS[C@H]1C[C@@H]1CO	21.5
C[C@H](S)CCC=O	0.0

C10H14BF2N5O3 (±0.3 kcal/mol):

isomer	ΔH relative to the lowest isomer listed (kcal/mol)
OB(O)Oc1nnn(/C=N\[C@H]2C[C@H]3C[C@@H](F)[C@H]3[C@@H](F)C2)n1	0.0
OB(O)Oc1nnn(/C=N\[C@H]2C[C@H]3C[C@H](F)[C@@H]3[C@@H](F)C2)n1	4.5
OB(O)Oc1nnn(/C=N/[C@H]2C[C@H]3C[C@H](F)[C@@H]3[C@@H](F)C2)n1	3.0
OB(O)Oc1nnn(/C=N/[C@H]2C[C@@H]3C[C@H](F)[C@H]3[C@@H](F)C2)n1	2.9

C7H14O2S (±0.5 kcal/mol):

isomer	ΔH relative to the lowest isomer listed (kcal/mol)
C=CCC[C@H](O)[C@H](O)SC	17.8
CC[C@H](O)CC(=O)CSC	0.2
C[C@H]1CC[C@@H](S(C)(=O)=O)C1	0.0
CC[C@H]1CC[C@@H]1S(C)(=O)=O	18.3

C6H13BO2Si (±0.2 kcal/mol):

isomer	ΔH relative to the lowest isomer listed (kcal/mol)
OB(O)[C@H]1C=CCC[C@H]1[SiH3]	0.0
OB(O)[C@H]1C=CCC[C@@H]1[SiH3]	0.7

C15H13F2N (±0.3 kcal/mol):

isomer	ΔH relative to the lowest isomer listed (kcal/mol)
C/N=C(\Cc1ccc(F)cc1)c1ccc(F)cc1	0.0
C/N=C(/Cc1ccc(F)cc1)c1ccc(F)cc1	0.5